## Geometry of CC(C)C/C=C\CN, C7H15N, computed (isolated molecules, Å, at the energy minimum)

Rotational constants (GHz): 3.493, 1.009, 0.891

23
C7H15N
C 0.96 -1.61 -2.21
C 1.10 -0.55 -1.12
C 0.39 0.73 -1.54
C 0.55 -1.08 0.21
C 0.82 -0.16 1.36
C -0.07 0.55 2.06
C -1.55 0.59 1.86
N -1.96 1.98 1.63
H 1.36 -1.26 -3.16
H 1.48 -2.53 -1.94
H -0.09 -1.86 -2.36
H 2.16 -0.33 -0.99
H 0.79 1.12 -2.48
H -0.68 0.55 -1.68
H 0.50 1.51 -0.78
H 1.02 -2.05 0.41
H -0.52 -1.27 0.09
H 1.87 -0.05 1.62
H 0.30 1.20 2.85
H -1.85 -0.09 1.06
H -2.04 0.26 2.78
H -1.57 2.31 0.76
H -2.97 2.04 1.54